Enthalpies of isomers of C8H14ClNO (calculated, gas phase, 298.15 K, ±0.2 kcal/mol):

isomer,enthalpy above the lowest of these (kcal/mol)
CN(C)[C@H]1C[C@@H](Cl)CCC1=O,1.5
CN(C)[C@H]1C[C@H](Cl)CCC1=O,0.0